# Calculated isomers (gas phase, 298.15 K)

## C12H21NO2 (±3 kJ/mol)

isomer: enthalpy above the lowest of these (kJ/mol)
C=C[C@@H]1CN(C(C)C)[C@H]2OCCC[C@@]12O: 175
CC(=O)N[C@@H]1C[C@H](C(C)(C)C)CCC1=O: 0
CCO[C@@]12CCCC[C@H]1C[C@@H](/C=N\O)C2: 245
C=C[C@@H]1CC[C@@H](OC(C)=O)C[C@H]1N(C)C: 138
C=C[C@@H](OC/C=C\NC(C)=O)C(C)(C)C: 168
O=C[C@@H]1CC[C@@H]2CCCC[C@]2(NO)CC1: 239
C[C@@H]1CCC[C@H]1[C@@H](O)[C@@]12CCN[C@@H]1CO2: 197
C1CC[C@@H]2CO[C@@H]3COCN[C@H]3[C@@H]2CC1: 165
CC[C@@]12OCC[C@@H]1C[C@@H]2/C=N\OC(C)C: 329
C=C[C@@H](NC(C)=O)OC/C=C/C(C)(C)C: 178
C=C[C@@H](CC(C)=O)C(=O)NCC(C)(C)C: 72
CC(=O)N[C@@H]1CCC(=O)[C@H](C(C)(C)C)C1: 11

## C9H16O2S (±0.9 kJ/mol)

CS[C@@H](O)/C=C/C(=O)C(C)(C)C: 0
CS[C@@H](O)/C=C\C(=O)C(C)(C)C: 5